**Conformers, computed (gas phase, atoms numbered as in the SMILES, hydrogens last, from a machine-learned potential, ±0.4 kJ/mol)**

C[Si@](CCOc1ccc2snnc2c1)(CB(O)O)[C@H](C=O)NN

| conformer | shape | ΔE (kJ/mol) |
| --- | --- | --- |
| 1 | C1-Si2-C3-C4 -72°; Si2-C3-C4-O5 176°; C3-C4-O5-C6 179°; C4-O5-C6-C7 179°; C1-Si2-C15-B16 176° | 0.0 |
| 2 | C1-Si2-C3-C4 -61°; Si2-C3-C4-O5 -174°; C3-C4-O5-C6 77°; C4-O5-C6-C7 -177°; C1-Si2-C15-B16 -48° | 5.9 |
| 3 | C1-Si2-C3-C4 -163°; Si2-C3-C4-O5 -43°; C3-C4-O5-C6 -76°; C4-O5-C6-C7 -180°; C1-Si2-C15-B16 58° | 12.6 |
| 4 | C1-Si2-C3-C4 -35°; Si2-C3-C4-O5 -56°; C3-C4-O5-C6 179°; C4-O5-C6-C7 176°; C1-Si2-C15-B16 59° | 14.6 |
| 5 | C1-Si2-C3-C4 79°; Si2-C3-C4-O5 77°; C3-C4-O5-C6 -167°; C4-O5-C6-C7 177°; C1-Si2-C15-B16 -67° | 31.7 |

C[Si@](CCl)(CC(F)(F)F)c1cnno1

| conformer | shape | ΔE (kJ/mol) |
| --- | --- | --- |
| 1 | C1-Si2-C3-Cl4 -180°; C1-Si2-C5-C6 50°; Si2-C5-C6-F7 173°; C1-Si2-C10-C11 -132° | 0.0 |
| 2 | C1-Si2-C3-Cl4 -63°; C1-Si2-C5-C6 -44°; Si2-C5-C6-F7 66°; C1-Si2-C10-C11 1° | 0.7 |
| 3 | C1-Si2-C3-Cl4 55°; C1-Si2-C5-C6 161°; Si2-C5-C6-F7 53°; C1-Si2-C10-C11 -102° | 1.9 |
| 4 | C1-Si2-C3-Cl4 -178°; C1-Si2-C5-C6 -41°; Si2-C5-C6-F7 69°; C1-Si2-C10-C11 -174° | 5.2 |
| 5 | C1-Si2-C3-Cl4 -43°; C1-Si2-C5-C6 73°; Si2-C5-C6-F7 67°; C1-Si2-C10-C11 1° | 8.0 |

C[Si@](CCl)(C/C=C\c1nnc[nH]1)[C@]1(C(N)=O)N[C@H]1[N+](=O)[O-]

| conformer | shape | ΔE (kJ/mol) |
| --- | --- | --- |
| 1 | C1-Si2-C3-Cl4 53°; C1-Si2-C5-C6 -117°; Si2-C5-C6-C7 -89°; C6-C7-C8-N9 12°; C1-Si2-C13-C14 50° | 0.0 |
| 2 | C1-Si2-C3-Cl4 -56°; C1-Si2-C5-C6 -139°; Si2-C5-C6-C7 79°; C6-C7-C8-N9 -10°; C1-Si2-C13-C14 178° | 5.6 |
| 3 | C1-Si2-C3-Cl4 58°; C1-Si2-C5-C6 -138°; Si2-C5-C6-C7 78°; C6-C7-C8-N9 -7°; C1-Si2-C13-C14 176° | 8.2 |
| 4 | C1-Si2-C3-Cl4 170°; C1-Si2-C5-C6 174°; Si2-C5-C6-C7 115°; C6-C7-C8-N9 -20°; C1-Si2-C13-C14 -77° | 12.6 |